Electron affinities of radicals (computed, isolated molecules, 298.15 K, machine-learned potential, ±0.5 kcal/mol)

radical	anion	electron affinity (kcal/mol)
CCc1csc(C([O])=O)n1	CCc1csc(C(=O)[O-])n1	90.0